**Electron affinities of radicals, calculated (isolated molecules, 298.15 K, machine-learned potential, ±3 kJ/mol)**

radical: anion | electron affinity (kJ/mol)
N#C[CH]NS(=O)(=O)c1cccc(C=O)c1: N#C[CH-]NS(=O)(=O)c1cccc(C=O)c1 | 231.3
N#CC[N]S(=O)(=O)c1cccc(C=O)c1: N#CC[N-]S(=O)(=O)c1cccc(C=O)c1 | 384.3